# Calculated conformers of CO[C@@H]1C(=O)N[C@@H]1CO (isolated molecules, atoms numbered as in the SMILES, hydrogens last, ±0.004 eV)

conformer  shape                                                                                   relative energy (eV)
1          C1-O2-C3-C4 -78°; N6-C7-C8-O9 -47°; C7-C8-O9-H18 -63°; hydrogen bond O9-H···O2 2.04 Å   0.000
2          C1-O2-C3-C4 -76°; N6-C7-C8-O9 -169°; C7-C8-O9-H18 67°; hydrogen bond O9-H···O2 2.16 Å   0.008
3          C1-O2-C3-C4 -77°; N6-C7-C8-O9 69°; C7-C8-O9-H18 -176°                                   0.071
4          C1-O2-C3-C4 -167°; N6-C7-C8-O9 -47°; C7-C8-O9-H18 -62°; hydrogen bond O9-H···O2 2.06 Å  0.089

18
CO[C@@H]1C(=O)N[C@@H]1CO conformer 1, 0.000 eV
C -2.0599 -0.7084 1.1749
O -0.9489 0.1112 0.8261
C -0.6082 -0.0321 -0.5229
C 0.1971 -1.2976 -0.9103
O 0.0472 -2.4844 -0.7885
N 1.1897 -0.5209 -1.4432
C 0.6603 0.7534 -0.9447
C 1.4414 1.3873 0.1939
O 1.7722 0.4815 1.2182
H -2.2529 -0.5407 2.2294
H -1.8359 -1.7594 0.9963
H -2.9373 -0.4188 0.5922
H -1.4735 0.1364 -1.1700
H 2.1322 -0.7799 -1.6860
H 0.4948 1.4895 -1.7323
H 0.8607 2.2341 0.5728
H 2.3829 1.7762 -0.1932
H 0.9382 0.1726 1.5875

18
CO[C@@H]1C(=O)N[C@@H]1CO conformer 2, 0.008 eV
C -1.2884 -1.6336 1.3053
O -0.1844 -1.0038 0.6658
C -0.3921 0.3683 0.5086
C -1.3562 0.8200 -0.6185
O -2.5110 0.6329 -0.8980
N -0.3530 1.5431 -1.2023
C 0.7146 1.0831 -0.3077
C 1.7159 0.1406 -0.9480
O 2.5458 -0.4415 0.0339
H -1.4319 -1.2218 2.3073
H -1.0476 -2.6890 1.3775
H -2.1993 -1.4969 0.7237
H -0.6184 0.8529 1.4629
H -0.3396 2.0967 -2.0428
H 1.2245 1.8838 0.2257
H 2.3653 0.6935 -1.6259
H 1.1805 -0.6165 -1.5260
H 1.9753 -1.0116 0.5586

18
CO[C@@H]1C(=O)N[C@@H]1CO conformer 3, 0.071 eV
C -0.7463 2.0900 1.4618
O -0.5570 0.7332 1.0851
C 0.5812 0.5776 0.2973
C 0.4793 1.0178 -1.1879
O 0.2181 2.0370 -1.7719
N 0.7938 -0.2472 -1.5980
C 0.7713 -0.8522 -0.2645
C -0.3808 -1.7952 -0.0393
O -0.1334 -2.9203 -0.8741
H -1.6488 2.1240 2.0634
H -0.8589 2.7257 0.5839
H 0.1011 2.4427 2.0561
H 1.4731 0.9772 0.7905
H 0.8093 -0.6711 -2.5108
H 1.7107 -1.3354 0.0015
H -1.3177 -1.3027 -0.3029
H -0.4187 -2.0801 1.0146
H -0.8763 -3.5210 -0.8047

18
CO[C@@H]1C(=O)N[C@@H]1CO conformer 4, 0.089 eV
C -0.6932 1.4672 1.7009
O -0.3717 0.1353 1.3354
C -0.8987 -0.2228 0.0948
C -0.8626 -1.7349 -0.2210
O -1.2162 -2.7367 0.3335
N -0.2637 -1.4813 -1.4290
C 0.0206 -0.0703 -1.1596
C 1.4704 0.2497 -0.8351
O 2.0381 -0.6299 0.1051
H -1.7743 1.5856 1.7957
H -0.3174 2.1839 0.9669
H -0.2223 1.6552 2.6604
H -1.8963 0.1975 -0.0530
H 0.2040 -2.1293 -2.0416
H -0.3498 0.6040 -1.9333
H 1.5259 1.2919 -0.5005
H 2.0717 0.1666 -1.7401
H 1.5356 -0.5316 0.9208